Distorted molecules: computed forces (eV/Å, ±0.009) and positions (Å); atoms in the order of the SMILES, hydrogens last

# N#Cc1ccc(NC(=O)O)cc1

Energy above the relaxed shape: 0.683 eV

atom,Fx (eV/Å),Fy (eV/Å),Fz (eV/Å),x (Å),y (Å),z (Å)
N1,0.037,0.084,-0.051,1.688,2.956,-3.551
C2,0.018,-0.196,-0.178,1.290,2.296,-2.687
C3,-0.109,2.006,1.326,0.794,1.484,-1.617
C4,-1.417,-11.143,-1.365,0.492,2.191,-0.369
C5,0.687,2.273,-0.889,-0.004,1.275,0.641
C6,0.164,0.354,-0.295,-0.174,-0.102,0.461
N7,-0.027,0.012,0.084,-0.664,-0.826,1.551
C8,-0.004,0.079,0.041,-0.904,-2.167,1.618
O9,0.007,-0.037,-0.042,-0.737,-2.983,0.749
O10,0.017,0.022,-0.022,-1.376,-2.468,2.850
C11,-0.019,-0.051,0.030,0.141,-0.685,-0.767
C12,-0.067,0.259,0.338,0.622,0.113,-1.795
H13,0.789,6.449,0.870,0.606,3.127,-0.243
H14,-0.085,-0.157,0.171,-0.250,1.725,1.594
H15,0.004,-0.010,-0.028,-0.863,-0.310,2.391
H16,-0.007,-0.017,0.002,-1.525,-3.419,2.846
H17,0.002,-0.005,-0.006,0.010,-1.744,-0.907
H18,0.009,0.079,0.012,0.868,-0.336,-2.747

# CC(C)/C=C\OCOC(F)(F)F

Energy above the relaxed shape: 1.500 eV

atom,Fx (eV/Å),Fy (eV/Å),Fz (eV/Å),x (Å),y (Å),z (Å)
C1,1.261,-1.469,-0.935,2.623,-1.454,-0.294
C2,-0.119,3.303,-2.224,1.182,-1.064,-0.399
C3,0.501,-3.207,1.843,0.385,-1.869,-1.421
C4,1.723,-5.842,-0.823,0.542,-0.929,0.922
C5,-1.115,5.455,1.674,-0.021,0.061,1.444
O6,0.739,-3.258,0.247,0.073,1.374,0.858
C7,-3.018,3.321,-1.101,-0.931,2.125,1.248
O8,1.134,-0.907,-1.343,-2.287,1.789,0.735
C9,-2.248,1.737,6.314,-2.470,1.878,-0.688
F10,-1.695,-0.840,-0.547,-3.725,1.596,-0.852
F11,0.856,2.640,-1.302,-2.317,3.108,-1.014
F12,3.059,-3.048,-2.685,-1.756,1.137,-1.358
H13,-0.557,0.204,1.651,3.087,-1.503,-1.348
H14,0.393,0.745,-0.121,2.635,-2.507,0.091
H15,-0.607,-0.492,-0.558,3.241,-0.802,0.368
H16,0.162,-0.564,0.667,1.166,-0.036,-0.864
H17,0.437,0.257,0.421,0.794,-2.001,-2.427
H18,-0.899,0.513,0.106,-0.616,-1.538,-1.533
H19,-0.142,1.300,-1.283,0.326,-2.919,-0.913
H20,-0.152,0.865,-0.806,0.560,-1.848,1.576
H21,-0.206,-0.177,0.040,-0.420,0.116,2.445
H22,0.440,-0.505,0.479,-1.180,2.229,2.295
H23,0.051,-0.029,0.287,-0.732,3.122,0.838